Conformers, calculated (isolated molecules, atoms numbered as in the SMILES, hydrogens last, from a machine-learned potential, ±0.004 eV):

**O/N=C(/C[C@H]1CO1)C1CC1**

conformer,shape,energy above the lowest (eV)
1,H11-O1-N2-C3 180°; N2-C3-C4-C5 -85°; C3-C4-C5-C6 -156°; N2-C3-C8-C9 -136°,0.000
2,H11-O1-N2-C3 -180°; N2-C3-C4-C5 -93°; C3-C4-C5-C6 95°; N2-C3-C8-C9 -125°,0.027
3,H11-O1-N2-C3 -180°; N2-C3-C4-C5 -114°; C3-C4-C5-C6 -151°; N2-C3-C8-C9 35°,0.047
4,H11-O1-N2-C3 -178°; N2-C3-C4-C5 107°; C3-C4-C5-C6 -22°; N2-C3-C8-C9 37°,0.075
5,H11-O1-N2-C3 -179°; N2-C3-C4-C5 102°; C3-C4-C5-C6 -34°; N2-C3-C8-C9 135°,0.112

**O/N=C(\C[C@H]1CO1)C1CC1**

conformer,shape,energy above the lowest (eV)
1,H11-O1-N2-C3 178°; N2-C3-C4-C5 89°; C3-C4-C5-C6 -27°; N2-C3-C8-C9 10°,0.000
2,H11-O1-N2-C3 -178°; N2-C3-C4-C5 -79°; C3-C4-C5-C6 -145°; N2-C3-C8-C9 82°,0.018
3,H11-O1-N2-C3 177°; N2-C3-C4-C5 81°; C3-C4-C5-C6 90°; N2-C3-C8-C9 -76°,0.020
4,H11-O1-N2-C3 -180°; N2-C3-C4-C5 -175°; C3-C4-C5-C6 -146°; N2-C3-C8-C9 11°,0.026
5,H11-O1-N2-C3 176°; N2-C3-C4-C5 85°; C3-C4-C5-C6 -23°; N2-C3-C8-C9 -75°,0.027

**O/N=C(\C[C@H]1CO1)[C@H]1CO1**

conformer,shape,energy above the lowest (eV)
1,H11-O1-N2-C3 -178°; N2-C3-C4-C5 -78°; C3-C4-C5-C6 -150°; N2-C3-C8-C9 147°,0.000
2,H11-O1-N2-C3 -177°; N2-C3-C4-C5 -81°; C3-C4-C5-C6 102°; N2-C3-C8-C9 153°,0.081
3,H11-O1-N2-C3 177°; N2-C3-C4-C5 91°; C3-C4-C5-C6 -31°; N2-C3-C8-C9 36°,0.120
4,H11-O1-N2-C3 -179°; N2-C3-C4-C5 178°; C3-C4-C5-C6 -142°; N2-C3-C8-C9 34°,0.133

**O/N=C(/C[C@H]1CO1)Oc1ccccc1**

conformer,shape,energy above the lowest (eV)
1,H15-O1-N2-C3 179°; N2-C3-C4-C5 119°; C3-C4-C5-C6 -142°; N2-C3-O8-C9 -60°; C3-O8-C9-C10 -29°,0.000
2,H15-O1-N2-C3 -179°; N2-C3-C4-C5 110°; C3-C4-C5-C6 82°; N2-C3-O8-C9 -66°; C3-O8-C9-C10 171°,0.011
3,H15-O1-N2-C3 179°; N2-C3-C4-C5 -116°; C3-C4-C5-C6 92°; N2-C3-O8-C9 62°; C3-O8-C9-C10 -164°,0.028
4,H15-O1-N2-C3 1°; N2-C3-C4-C5 121°; C3-C4-C5-C6 102°; N2-C3-O8-C9 140°; C3-O8-C9-C10 -42°,0.035
5,H15-O1-N2-C3 0°; N2-C3-C4-C5 99°; C3-C4-C5-C6 -28°; N2-C3-O8-C9 148°; C3-O8-C9-C10 -65°,0.049

**O/N=C(\C[C@H]1CO1)Oc1ccccc1**

conformer,shape,energy above the lowest (eV)
1,H15-O1-N2-C3 177°; N2-C3-C4-C5 83°; C3-C4-C5-C6 90°; N2-C3-O8-C9 -3°; C3-O8-C9-C10 99°,0.000
2,H15-O1-N2-C3 -176°; N2-C3-C4-C5 -97°; C3-C4-C5-C6 94°; N2-C3-O8-C9 2°; C3-O8-C9-C10 83°,0.005
3,H15-O1-N2-C3 -177°; N2-C3-C4-C5 -93°; C3-C4-C5-C6 93°; N2-C3-O8-C9 0°; C3-O8-C9-C10 -86°,0.005
4,H15-O1-N2-C3 -178°; N2-C3-C4-C5 -76°; C3-C4-C5-C6 -142°; N2-C3-O8-C9 9°; C3-O8-C9-C10 -103°,0.015
5,H15-O1-N2-C3 -176°; N2-C3-C4-C5 130°; C3-C4-C5-C6 -140°; N2-C3-O8-C9 -11°; C3-O8-C9-C10 113°,0.028

**O/N=C(/CCCl)C(F)F**

conformer,shape,energy above the lowest (eV)
1,H10-O1-N2-C3 -179°; N2-C3-C4-C5 5°; C3-C4-C5-Cl6 -179°; N2-C3-C7-F8 -107°,0.000
2,H10-O1-N2-C3 -179°; N2-C3-C4-C5 112°; C3-C4-C5-Cl6 -179°; N2-C3-C7-F8 -90°,0.005
3,H10-O1-N2-C3 180°; N2-C3-C4-C5 118°; C3-C4-C5-Cl6 -64°; N2-C3-C7-F8 -96°,0.011
4,H10-O1-N2-C3 -178°; N2-C3-C4-C5 -16°; C3-C4-C5-Cl6 -70°; N2-C3-C7-F8 -126°,0.027
5,H10-O1-N2-C3 -180°; N2-C3-C4-C5 0°; C3-C4-C5-Cl6 -180°; N2-C3-C7-F8 -60°,0.178